Calculated positions (Å), a relaxed molecule. Atoms in the order of the SMILES, hydrogens last

atom x y z
C1 -1.00 2.33 -2.15
O2 -0.42 1.20 -1.49
C3 0.78 0.84 -1.97
O4 1.35 1.41 -2.87
C5 1.35 -0.33 -1.27
C6 0.75 -0.95 -0.28
C7 0.15 -1.56 0.71
C8 0.34 -1.15 2.12
C9 -0.72 -1.39 3.10
O10 0.44 -2.23 3.06
H11 -1.98 2.45 -1.72
H12 -1.06 2.16 -3.22
H13 -0.39 3.22 -1.96
H14 2.32 -0.65 -1.62
H15 -0.51 -2.40 0.51
H16 1.03 -0.34 2.28
H17 -1.64 -1.86 2.79
H18 -0.78 -0.74 3.97

Bonds of each atom but hydrogen, with their lengths:
C1: O2 1.43, H11 1.08, H12 1.09, H13 1.10
O2: C1 1.43, C3 1.34
C3: O2 1.34, O4 1.21, C5 1.48
O4: C3 1.21
C5: C3 1.48, C6 1.31, H14 1.08
C6: C5 1.31, C7 1.31
C7: C6 1.31, C8 1.48, H15 1.09
C8: C7 1.48, C9 1.46, O10 1.44, H16 1.08
C9: C8 1.46, O10 1.43, H17 1.08, H18 1.09
O10: C8 1.44, C9 1.43

Double bonds: C3=O4, C5=C6, C6=C7

SMILES: COC(=O)C=C=C[C@H]1CO1